Relaxed molecules, calculated positions (Å). Atoms in the order of the SMILES, hydrogens last

COc1ccc(CO/C=C\c2ccco2)cc1

Bonds of each atom but hydrogen, with their lengths:
C1: O2 1.413, H18 1.086, H19 1.092, H20 1.090
O2: C1 1.413, C3 1.360
C3: O2 1.360, C4 1.396, C17 1.392
C4: C3 1.396, C5 1.383, H21 1.081
C5: C4 1.383, C6 1.396, H22 1.083
C6: C5 1.396, C7 1.506, C16 1.388
C7: C6 1.506, O8 1.423, H23 1.094, H24 1.089
O8: C7 1.423, C9 1.356
C9: O8 1.356, C10 1.339, H25 1.083
C10: C9 1.339, C11 1.441, H26 1.079
C11: C10 1.441, C12 1.365, O15 1.368
C12: C11 1.365, C13 1.429, H27 1.075
C13: C12 1.429, C14 1.355, H28 1.075
C14: C13 1.355, O15 1.358, H29 1.074
O15: C11 1.368, C14 1.358
C16: C6 1.388, C17 1.395, H30 1.082
C17: C3 1.392, C16 1.395, H31 1.079

Double bond: C9=C10
Aromatic bonds: C3:C4, C3:C17, C4:C5, C5:C6, C6:C16, C11:C12, C11:O15, C12:C13, C13:C14, C14:O15, C16:C17

C9=C10 Z: O8 and C11 on the same side

C1: at (0.290, -2.059, 4.365)
O2: at (-0.770, -2.556, 3.573)
C3: at (-1.012, -1.914, 2.399)
C4: at (-2.045, -2.440, 1.621)
C5: at (-2.355, -1.861, 0.404)
C6: at (-1.657, -0.745, -0.060)
C7: at (-2.038, -0.104, -1.369)
O8: at (-0.965, 0.625, -1.953)
C9: at (0.045, -0.154, -2.413)
C10: at (1.274, 0.336, -2.622)
C11: at (1.685, 1.686, -2.329)
C12: at (1.058, 2.804, -1.860)
C13: at (2.058, 3.822, -1.776)
C14: at (3.213, 3.253, -2.198)
O15: at (3.009, 1.955, -2.541)
C16: at (-0.631, -0.230, 0.720)
C17: at (-0.299, -0.808, 1.945)
H18: at (0.334, -2.699, 5.241)
H19: at (0.102, -1.030, 4.677)
H20: at (1.239, -2.108, 3.831)
H21: at (-2.579, -3.306, 1.986)
H22: at (-3.150, -2.286, -0.197)
H23: at (-2.397, -0.863, -2.070)
H24: at (-2.831, 0.629, -1.230)
H25: at (-0.203, -1.188, -2.621)
H26: at (2.020, -0.328, -3.031)
H27: at (0.013, 2.879, -1.620)
H28: at (1.933, 4.838, -1.448)
H29: at (4.217, 3.617, -2.313)
H30: at (-0.068, 0.624, 0.368)
H31: at (0.511, -0.390, 2.522)

C[Si](C)(C)CC=C=CCCO

Bonds of each atom but hydrogen, with their lengths:
C1: Si2 1.864, H12 1.091, H13 1.091, H14 1.091
Si2: C1 1.864, C3 1.870, C4 1.866, C5 1.890
C3: Si2 1.870, H15 1.091, H16 1.091, H17 1.091
C4: Si2 1.866, H18 1.091, H19 1.092, H20 1.092
C5: Si2 1.890, C6 1.504, H21 1.093, H22 1.095
C6: C5 1.504, C7 1.311, H23 1.086
C7: C6 1.311, C8 1.312
C8: C7 1.312, C9 1.511, H24 1.085
C9: C8 1.511, C10 1.517, H25 1.093, H26 1.091
C10: C9 1.517, O11 1.418, H27 1.094, H28 1.088
O11: C10 1.418, H29 0.960

Double bonds: C6=C7, C7=C8

C1: at (0.869, 0.141, -1.715)
Si2: at (1.779, -0.690, -0.316)
C3: at (1.977, -2.511, -0.692)
C4: at (3.455, 0.091, -0.062)
C5: at (0.802, -0.515, 1.292)
C6: at (-0.617, -0.998, 1.175)
C7: at (-1.682, -0.262, 1.380)
C8: at (-2.740, 0.487, 1.580)
C9: at (-3.414, 1.321, 0.515)
C10: at (-2.506, 1.633, -0.659)
O11: at (-1.400, 2.434, -0.276)
H12: at (0.629, 1.181, -1.489)
H13: at (1.468, 0.118, -2.627)
H14: at (-0.070, -0.374, -1.923)
H15: at (2.505, -3.028, 0.110)
H16: at (1.009, -2.997, -0.825)
H17: at (2.545, -2.655, -1.612)
H18: at (3.987, -0.372, 0.770)
H19: at (4.075, -0.016, -0.954)
H20: at (3.364, 1.158, 0.151)
H21: at (0.818, 0.526, 1.624)
H22: at (1.326, -1.097, 2.057)
H23: at (-0.767, -2.032, 0.879)
H24: at (-3.173, 0.510, 2.575)
H25: at (-4.305, 0.799, 0.156)
H26: at (-3.752, 2.258, 0.960)
H27: at (-2.163, 0.703, -1.123)
H28: at (-3.046, 2.207, -1.409)
H29: at (-0.973, 1.983, 0.456)

C#CC(=C)CO/C=C/c1ccncc1

Bonds of each atom but hydrogen, with their lengths:
C1: C2 1.207, H15 1.062
C2: C1 1.207, C3 1.431
C3: C2 1.431, C4 1.337, C5 1.501
C4: C3 1.337, H16 1.078, H17 1.079
C5: C3 1.501, O6 1.412, H18 1.095, H19 1.094
O6: C5 1.412, C7 1.349
C7: O6 1.349, C8 1.340, H20 1.080
C8: C7 1.340, C9 1.465, H21 1.080
C9: C8 1.465, C10 1.395, C14 1.399
C10: C9 1.395, C11 1.388, H22 1.082
C11: C10 1.388, N12 1.334, H23 1.082
N12: C11 1.334, C13 1.338
C13: N12 1.338, C14 1.385, H24 1.082
C14: C9 1.399, C13 1.385, H25 1.081

Double bonds: C3=C4, C7=C8
Triple bond: C1#C2
Aromatic bonds: C9:C10, C9:C14, C10:C11, C11:N12, N12:C13, C13:C14

C7=C8 E: O6 and C9 on opposite sides

C1: at (1.316, 1.411, 4.997)
C2: at (0.786, 0.546, 4.343)
C3: at (0.173, -0.435, 3.501)
C4: at (-0.345, -1.568, 3.987)
C5: at (0.172, -0.074, 2.044)
O6: at (-0.445, -1.104, 1.300)
C7: at (-0.488, -0.927, -0.037)
C8: at (-0.032, 0.123, -0.734)
C9: at (-0.126, 0.224, -2.192)
C10: at (0.048, 1.463, -2.809)
C11: at (-0.049, 1.565, -4.190)
N12: at (-0.302, 0.534, -4.998)
C13: at (-0.459, -0.655, -4.404)
C14: at (-0.377, -0.862, -3.037)
H15: at (1.781, 2.155, 5.595)
H16: at (-0.800, -2.288, 3.326)
H17: at (-0.313, -1.772, 5.046)
H18: at (-0.368, 0.868, 1.900)
H19: at (1.200, 0.074, 1.700)
H20: at (-0.967, -1.771, -0.511)
H21: at (0.405, 0.971, -0.227)
H22: at (0.253, 2.345, -2.216)
H23: at (0.081, 2.526, -4.671)
H24: at (-0.653, -1.490, -5.065)
H25: at (-0.492, -1.864, -2.648)

Fc1ccc([C@H]2C=CCOO2)cc1

Bonds of each atom but hydrogen, with their lengths:
F1: C2 1.344
C2: F1 1.344, C3 1.381, C13 1.384
C3: C2 1.381, C4 1.391, H14 1.080
C4: C3 1.391, C5 1.392, H15 1.082
C5: C4 1.392, C6 1.505, C12 1.394
C6: C5 1.505, C7 1.503, O11 1.428, H16 1.095
C7: C6 1.503, C8 1.330, H17 1.082
C8: C7 1.330, C9 1.496, H18 1.082
C9: C8 1.496, O10 1.414, H19 1.094, H20 1.091
O10: C9 1.414, O11 1.455
O11: C6 1.428, O10 1.455
C12: C5 1.394, C13 1.388, H21 1.081
C13: C2 1.384, C12 1.388, H22 1.079

Double bond: C7=C8
Aromatic bonds: C2:C3, C2:C13, C3:C4, C4:C5, C5:C12, C12:C13

F1: at (4.654, -0.223, 0.625)
C2: at (3.355, -0.085, 0.310)
C3: at (3.021, 0.547, -0.872)
C4: at (1.673, 0.686, -1.185)
C5: at (0.688, 0.192, -0.335)
C6: at (-0.768, 0.364, -0.674)
C7: at (-1.554, -0.911, -0.547)
C8: at (-2.712, -0.924, 0.107)
C9: at (-3.291, 0.355, 0.624)
O10: at (-2.675, 1.469, 0.008)
O11: at (-1.250, 1.326, 0.265)
C12: at (1.063, -0.440, 0.850)
C13: at (2.403, -0.581, 1.184)
H14: at (3.799, 0.920, -1.521)
H15: at (1.387, 1.185, -2.101)
H16: at (-0.860, 0.776, -1.684)
H17: at (-1.133, -1.807, -0.984)
H18: at (-3.267, -1.840, 0.258)
H19: at (-3.211, 0.429, 1.713)
H20: at (-4.342, 0.448, 0.345)
H21: at (0.300, -0.820, 1.515)
H22: at (2.715, -1.063, 2.098)